**Calculated isomers (isolated molecules, 298.15 K)**

C5H7BrO3S (±0.8 kJ/mol):

{"isomer": "CS(=O)(=O)/C=C\\C(=O)CBr", "enthalpy_above_the_lowest_of_these_kj_per_mol": 8.4}
{"isomer": "CS(=O)(=O)/C=C/C(=O)CBr", "enthalpy_above_the_lowest_of_these_kj_per_mol": 0.0}

C11H23N (±0.9 kJ/mol):

{"isomer": "CC(C)(C)[C@H]1CCCC[C@H]1CN", "enthalpy_above_the_lowest_of_these_kj_per_mol": 0.0}
{"isomer": "CC(C)(C)[C@H]1CCCC[C@@H]1CN", "enthalpy_above_the_lowest_of_these_kj_per_mol": 1.9}

C12H13F (±1 kJ/mol):

{"isomer": "Fc1cccc(/C=C\\CC2CC2)c1", "enthalpy_above_the_lowest_of_these_kj_per_mol": 8.8}
{"isomer": "Fc1cccc(/C=C/CC2CC2)c1", "enthalpy_above_the_lowest_of_these_kj_per_mol": 0.0}

C12H18S2 (±3 kJ/mol):

{"isomer": "CC(C)CSSCCc1ccccc1", "enthalpy_above_the_lowest_of_these_kj_per_mol": 11.1}
{"isomer": "CC(C)(C)CSSCc1ccccc1", "enthalpy_above_the_lowest_of_these_kj_per_mol": 0.0}
{"isomer": "CC(C)(C)[C@]1(S)CCCc2sccc21", "enthalpy_above_the_lowest_of_these_kj_per_mol": 28.8}